**Bond strengths (computed, isolated molecules, 298.15 K, ±0.5 kcal/mol)**

OCC1CCC(CO)C1

bond	radicals formed	bond dissociation enthalpy (kcal/mol)
O-H	[O]CC1CCC(CO)C1 + hydrogen atom, [H]	104.6
C-H	OCC1[CH]CC(CO)C1 + hydrogen atom, [H]	96.6
C-H	OC[C]1CCC(CO)C1 + hydrogen atom, [H]	96.1
C-H	OCC1[CH]C(CO)CC1 + hydrogen atom, [H]	95.3
C-H	O[CH]C1CCC(CO)C1 + hydrogen atom, [H]	95.2
C-O	hydroxyl radical, [OH] + [CH2]C1CCC(CO)C1	94.1
C-C	[CH2]O + OCC1C[CH]CC1	83.2

OCC1CCC(Cc2ccccc2)C1

bond	radicals formed	bond dissociation enthalpy (kcal/mol)
C-H	OCC1CCC(Cc2cc[c]cc2)C1 + hydrogen atom, [H]	112.9
C-H	OCC1CCC(Cc2c[c]ccc2)C1 + hydrogen atom, [H]	112.4
C-H	OCC1CCC(Cc2[c]cccc2)C1 + hydrogen atom, [H]	112.4
O-H	[O]CC1CCC(Cc2ccccc2)C1 + hydrogen atom, [H]	104.6
C-C	[CH2]C1CCC(CO)C1 + phenyl radical, [c]1ccccc1	103.4
C-H	OCC1[CH]C(Cc2ccccc2)CC1 + hydrogen atom, [H]	97.0
C-H	OCC1C[CH]C(Cc2ccccc2)C1 + hydrogen atom, [H]	96.8
C-H	OCC1[CH]CC(Cc2ccccc2)C1 + hydrogen atom, [H]	96.7
C-H	OC[C]1CCC(Cc2ccccc2)C1 + hydrogen atom, [H]	95.7
C-H	OCC1CC[C](Cc2ccccc2)C1 + hydrogen atom, [H]	95.6
C-H	O[CH]C1CCC(Cc2ccccc2)C1 + hydrogen atom, [H]	95.1
C-O	hydroxyl radical, [OH] + [CH2]C1CCC(Cc2ccccc2)C1	94.3
C-H	OCC1CCC([CH]c2ccccc2)C1 + hydrogen atom, [H]	88.3
C-C	[CH2]O + [CH]1CCC(Cc2ccccc2)C1	83.3
C-C	OCC1C[CH]CC1 + benzyl radical, [CH2]c1ccccc1	74.8